**Bond dissociation enthalpies (calculated, gas phase, 298.15 K, machine-learned potential, ±2 kJ/mol)**

CS(=O)(=O)c1cnc(C(=O)O)cn1:

bond,radicals formed,bond dissociation enthalpy (kJ/mol)
C-S,[CH3] (methyl radical) + O=C(O)c1cnc([S](=O)=O)cn1,309.3
C-S,C[S](=O)=O + O=C(O)c1cn[c]cn1,310.7
C-C,CS(=O)(=O)c1cn[c]cn1 + O=[C]O,417.9
C-O,CS(=O)(=O)c1cnc([C]=O)cn1 + [OH] (hydroxyl radical),468.6
C-H,[CH2]S(=O)(=O)c1cnc(C(=O)O)cn1 + [H] (hydrogen atom),438.8
C-H,CS(=O)(=O)c1[c]nc(C(=O)O)cn1 + [H] (hydrogen atom),467.6
O-H,CS(=O)(=O)c1cnc(C([O])=O)cn1 + [H] (hydrogen atom),472.6
C-H,CS(=O)(=O)c1cnc(C(=O)O)[c]n1 + [H] (hydrogen atom),465.8

CS(=O)(=O)c1cnc(C(F)(F)F)cn1:

bond,radicals formed,bond dissociation enthalpy (kJ/mol)
C-S,[CH3] (methyl radical) + O=[S](=O)c1cnc(C(F)(F)F)cn1,308.2
C-S,C[S](=O)=O + FC(F)(F)c1cn[c]cn1,309.0
C-C,CS(=O)(=O)c1cn[c]cn1 + F[C](F)F,427.4
C-F,CS(=O)(=O)c1cnc([C](F)F)cn1 + [F] (fluorine atom),485.9
C-H,[CH2]S(=O)(=O)c1cnc(C(F)(F)F)cn1 + [H] (hydrogen atom),438.9
C-H,CS(=O)(=O)c1[c]nc(C(F)(F)F)cn1 + [H] (hydrogen atom),464.1
C-H,CS(=O)(=O)c1cnc(C(F)(F)F)[c]n1 + [H] (hydrogen atom),460.1

CS(=O)(=O)c1cnc(Cl)cn1:

bond,radicals formed,bond dissociation enthalpy (kJ/mol)
C-S,[CH3] (methyl radical) + O=[S](=O)c1cnc(Cl)cn1,307.4
C-S,C[S](=O)=O + Clc1cn[c]cn1,315.8
C-Cl,CS(=O)(=O)c1cn[c]cn1 + [Cl] (chlorine atom),385.6
C-H,[CH2]S(=O)(=O)c1cnc(Cl)cn1 + [H] (hydrogen atom),438.5
C-H,CS(=O)(=O)c1[c]nc(Cl)cn1 + [H] (hydrogen atom),464.9
C-H,CS(=O)(=O)c1cnc(Cl)[c]n1 + [H] (hydrogen atom),459.4